## Conformers, computed (gas phase, atoms numbered as in the SMILES, hydrogens last, machine-learned potential, ±0.004 eV)

### O=C(O)Cc1cccc(/C=C/c2ccco2)c1

{"conformer": "1", "shape": "O1-C2-O3-H18 1°; O1-C2-C4-C5 -88°; C2-C4-C5-C6 -116°; C8-C9-C10-C11 169°; C10-C11-C12-C13 179°", "energy_above_the_lowest_ev": 0.000}
{"conformer": "2", "shape": "O1-C2-O3-H18 2°; O1-C2-C4-C5 -94°; C2-C4-C5-C6 -108°; C8-C9-C10-C11 167°; C10-C11-C12-C13 179°", "energy_above_the_lowest_ev": 0.001}
{"conformer": "3", "shape": "O1-C2-O3-H18 2°; O1-C2-C4-C5 -100°; C2-C4-C5-C6 -93°; C8-C9-C10-C11 5°; C10-C11-C12-C13 -180°", "energy_above_the_lowest_ev": 0.010}
{"conformer": "4", "shape": "O1-C2-O3-H18 -1°; O1-C2-C4-C5 -13°; C2-C4-C5-C6 72°; C8-C9-C10-C11 -172°; C10-C11-C12-C13 -179°", "energy_above_the_lowest_ev": 0.025}
{"conformer": "5", "shape": "O1-C2-O3-H18 0°; O1-C2-C4-C5 -2°; C2-C4-C5-C6 95°; C8-C9-C10-C11 -9°; C10-C11-C12-C13 180°", "energy_above_the_lowest_ev": 0.028}

### COC(=O)[C@H]1CN(Br)CCO1

{"conformer": "1", "shape": "C1-O2-C3-O4 1°; O2-C3-C5-C6 56°; C3 on C5 axial; Br8 on N7 equatorial", "energy_above_the_lowest_ev": 0.000}
{"conformer": "2", "shape": "C1-O2-C3-O4 -1°; O2-C3-C5-C6 -135°; C3 on C5 axial; Br8 on N7 equatorial", "energy_above_the_lowest_ev": 0.031}
{"conformer": "3", "shape": "C1-O2-C3-O4 0°; O2-C3-C5-C6 69°; C3 on C5 equatorial; Br8 on N7 equatorial", "energy_above_the_lowest_ev": 0.046}
{"conformer": "4", "shape": "C1-O2-C3-O4 -2°; O2-C3-C5-C6 -169°; C3 on C5 equatorial; Br8 on N7 equatorial", "energy_above_the_lowest_ev": 0.046}
{"conformer": "5", "shape": "C1-O2-C3-O4 0°; O2-C3-C5-C6 -124°; C3 on C5 equatorial; Br8 on N7 equatorial", "energy_above_the_lowest_ev": 0.047}

### CO[C@H](N)C(=O)NCc1ccc(N)cc1

{"conformer": "1", "shape": "C1-O2-C3-N4 53°; O2-C3-N4-H20 -141°; O2-C3-C5-O6 145°; C3-C5-N7-C8 172°; C5-N7-C8-C9 -88°; hydrogen bond N4-H···O6 2.14 Å", "energy_above_the_lowest_ev": 0.000}
{"conformer": "2", "shape": "C1-O2-C3-N4 -68°; O2-C3-N4-H20 -70°; O2-C3-C5-O6 175°; C3-C5-N7-C8 -176°; C5-N7-C8-C9 90°", "energy_above_the_lowest_ev": 0.031}
{"conformer": "3", "shape": "C1-O2-C3-N4 -67°; O2-C3-N4-H20 -69°; O2-C3-C5-O6 171°; C3-C5-N7-C8 180°; C5-N7-C8-C9 160°", "energy_above_the_lowest_ev": 0.053}
{"conformer": "4", "shape": "C1-O2-C3-N4 65°; O2-C3-N4-H20 40°; O2-C3-C5-O6 117°; C3-C5-N7-C8 166°; C5-N7-C8-C9 -80°", "energy_above_the_lowest_ev": 0.066}
{"conformer": "5", "shape": "C1-O2-C3-N4 -155°; O2-C3-N4-H20 65°; O2-C3-C5-O6 -37°; C3-C5-N7-C8 171°; C5-N7-C8-C9 -89°", "energy_above_the_lowest_ev": 0.084}

### C#CCNC(=S)NNC(C)=O

{"conformer": "1", "shape": "C2-C3-N4-C5 178°; C3-N4-C5-S6 -1°; N4-C5-N7-N8 -6°; C5-N7-N8-C9 108°; N7-N8-C9-C10 -15°", "energy_above_the_lowest_ev": 0.000}
{"conformer": "2", "shape": "C2-C3-N4-C5 174°; C3-N4-C5-S6 0°; N4-C5-N7-N8 11°; C5-N7-N8-C9 -115°; N7-N8-C9-C10 16°", "energy_above_the_lowest_ev": 0.001}
{"conformer": "3", "shape": "C2-C3-N4-C5 -94°; C3-N4-C5-S6 -11°; N4-C5-N7-N8 -19°; C5-N7-N8-C9 -89°; N7-N8-C9-C10 17°", "energy_above_the_lowest_ev": 0.014}
{"conformer": "4", "shape": "C2-C3-N4-C5 -99°; C3-N4-C5-S6 -9°; N4-C5-N7-N8 -18°; C5-N7-N8-C9 -90°; N7-N8-C9-C10 17°", "energy_above_the_lowest_ev": 0.014}
{"conformer": "5", "shape": "C2-C3-N4-C5 -94°; C3-N4-C5-S6 -10°; N4-C5-N7-N8 -11°; C5-N7-N8-C9 112°; N7-N8-C9-C10 -15°", "energy_above_the_lowest_ev": 0.038}

### CC(C)(C)[C@H]1C[N@]1C(F)F

{"conformer": "1", "shape": "C1-C2-C5-C6 -147°; C6-N7-C8-F9 -155°", "energy_above_the_lowest_ev": 0.000}
{"conformer": "2", "shape": "C1-C2-C5-C6 95°; C6-N7-C8-F9 -154°", "energy_above_the_lowest_ev": 0.035}

### C=C[C@H](CCl)O/C=C/[SiH3]

{"conformer": "1", "shape": "C1-C2-C3-C4 113°; C2-C3-C4-Cl5 64°; C2-C3-O6-C7 -83°; C3-O6-C7-C8 6°", "energy_above_the_lowest_ev": 0.000}
{"conformer": "2", "shape": "C1-C2-C3-C4 123°; C2-C3-C4-Cl5 71°; C2-C3-O6-C7 -157°; C3-O6-C7-C8 -1°", "energy_above_the_lowest_ev": 0.003}
{"conformer": "3", "shape": "C1-C2-C3-C4 -106°; C2-C3-C4-Cl5 175°; C2-C3-O6-C7 -79°; C3-O6-C7-C8 2°", "energy_above_the_lowest_ev": 0.005}
{"conformer": "4", "shape": "C1-C2-C3-C4 117°; C2-C3-C4-Cl5 -61°; C2-C3-O6-C7 -81°; C3-O6-C7-C8 6°", "energy_above_the_lowest_ev": 0.049}
{"conformer": "5", "shape": "C1-C2-C3-C4 -111°; C2-C3-C4-Cl5 -57°; C2-C3-O6-C7 -158°; C3-O6-C7-C8 2°", "energy_above_the_lowest_ev": 0.055}